# Computed geometry (gas phase, Å, at the energy minimum)

## C=CCS(=O)(=O)NCS, C4H9NO2S2

18
C4H9NO2S2
H -1.4147 -1.2455 1.8249
S 1.3473 -0.3766 -0.2355
H -1.2885 -1.1579 0.0689
O 2.7106 -0.3928 0.1867
C -0.4998 1.4490 -1.0496
H -2.4233 2.1860 -0.6176
H 1.6102 1.5359 -1.4781
N 0.4395 -0.6717 1.1010
H 1.0453 -0.9451 1.8634
S -0.5406 -3.2603 0.9782
H 1.1912 1.9084 0.2091
C -1.3936 2.0965 -0.3045
H -1.1135 2.5579 0.6331
H -0.7935 0.9847 -1.9821
H 0.0789 -3.3048 -0.2070
C 0.9326 1.3016 -0.6559
C -0.7736 -1.4607 0.9736
O 0.8856 -1.2047 -1.3085

Rotational constants (GHz): 1.676, 0.863, 0.671

## C=CCS(=O)(=O)NC[N+](=O)[O-], C4H8N2O4S

19
C4H8N2O4S
H -1.6399 -0.3968 -0.5015
C -1.2309 0.0922 2.7736
H -2.2501 0.9680 0.4621
H 1.6915 0.2562 0.4129
H 1.2121 0.3335 -2.5065
H -0.9131 -0.4365 3.6599
S -0.1367 1.3809 -0.3217
C -0.9969 -0.4019 1.5593
O 0.3038 -2.0309 -0.8877
O 1.3963 -2.2143 -2.7552
O 0.1325 2.3515 0.6836
H 2.6709 -0.3163 -1.7165
H -1.7397 1.0368 2.9093
N 1.2306 0.4768 -0.4541
N 1.0420 -1.6103 -1.7611
O -0.4848 1.7452 -1.6572
C -1.4059 0.2971 0.3020
C 1.5962 -0.1887 -1.6363
H -0.4779 -1.3427 1.4353

Rotational constants (GHz): 1.508, 0.730, 0.569

## C=CCS(=O)(=O)NCc1ccccc1, C10H13NO2S

27
C10H13NO2S
C -1.4570 1.3377 1.7761
H 0.3316 -2.9800 -0.4389
H -1.7347 -0.7450 1.3364
C -2.0664 0.2206 -2.0710
H 1.8861 -1.7114 1.2854
O 2.5922 -0.8622 -0.9904
H -2.0659 0.8982 -1.2273
C 0.8276 2.0856 1.9068
C 1.2651 0.7907 1.6393
H -0.8732 3.3653 2.1818
C 0.3462 -0.2353 1.4410
H 0.3036 -2.3506 1.7507
S 1.3455 -1.3506 -1.4949
O 1.3021 -2.3119 -2.5529
C -1.0183 0.0479 1.5088
N 0.4698 -1.9950 -0.2662
H 0.3382 0.7273 -1.1280
C -0.5326 2.3607 1.9750
H 1.0546 0.5406 -2.7412
H -2.5164 1.5466 1.8310
C 0.8129 -1.6286 1.1137
C -0.9305 -0.2769 -2.5556
H 1.5484 2.8769 2.0561
H -3.0201 -0.0376 -2.5076
H -0.9389 -0.9627 -3.3928
H 2.3226 0.5771 1.5614
C 0.4074 0.0727 -1.9964

Rotational constants (GHz): 0.985, 0.488, 0.405

## CC(=O)CNS(=O)(=O)CBr, C4H8BrNO3S

18
C4H8BrNO3S
C -0.2232 0.5311 -0.3390
O 1.1787 0.1023 2.1290
H -0.0136 -2.1878 3.3140
O 1.8984 -2.1173 1.2487
C 0.1509 0.8463 -1.7736
H -0.6639 -2.8461 1.7754
C -0.2961 2.1800 -2.2962
H 0.2244 1.2790 0.3185
S 0.8998 -1.1177 1.4449
H 0.1266 2.9765 -1.6839
O 0.7716 0.0492 -2.4401
N 0.2394 -0.7998 -0.0030
C -0.3996 -1.9513 2.3274
H 0.7458 -1.2458 -0.7621
H -1.3810 2.2606 -2.2309
H -1.3071 0.6103 -0.2330
Br -1.9737 -0.8669 2.5304
H 0.0225 2.2974 -3.3264

Rotational constants (GHz): 1.144, 0.489, 0.381

## CC(=O)CNS(=O)(=O)CC(F)(F)F, C5H8F3NO3S

21
C5H8F3NO3S
H 0.9639 2.3411 -1.8114
F 1.2820 -0.7795 -0.8677
O -1.2568 0.2103 -2.2388
H -0.5764 -2.5856 2.3725
C 1.6119 0.3464 -1.5215
C 0.2838 -2.0036 2.0429
H 0.7339 -2.5332 1.2026
H -1.5448 1.4561 0.8426
C 0.7320 1.5134 -1.1451
F 2.8800 0.6254 -1.2005
N -1.6025 0.7339 0.1364
H 1.0076 -1.9125 2.8457
O -1.5732 2.5653 -1.4631
S -1.0434 1.2554 -1.2973
C -1.3204 -0.6012 0.6162
H -2.1993 -0.9895 1.1364
C -0.1447 -0.6437 1.5791
O 0.3898 0.3812 1.9412
H -1.1424 -1.2587 -0.2332
H 0.9423 1.7995 -0.1167
F 1.5768 0.0795 -2.8204

Rotational constants (GHz): 0.820, 0.700, 0.473

## CC(=O)CNS(=O)(=O)CC=O, C5H9NO4S

20
C5H9NO4S
C 0.7926 -0.3648 -1.3813
H -1.6360 2.2111 1.5322
C -0.9955 1.5241 0.9811
O 1.3464 1.0703 1.1506
H 2.4298 -1.7270 -1.6035
H -1.7578 -0.3971 -1.2500
C -0.0438 -1.2817 -0.4999
H 0.2428 1.3084 2.8130
C 0.3024 1.2911 1.7158
H 2.7055 -0.3862 -0.4923
O 0.2623 0.5297 -2.0025
S -1.9291 -0.0098 0.9050
N -1.4203 -0.8336 -0.3998
H 2.7178 -0.0858 -2.2445
H -0.0210 -2.2809 -0.9411
H 0.3935 -1.3689 0.4933
H -0.8237 1.8761 -0.0339
O -3.2834 0.3400 0.6445
O -1.5415 -0.7532 2.0611
C 2.2590 -0.6618 -1.4477

Rotational constants (GHz): 1.539, 0.782, 0.653